## Calculated bonds broken and formed (gas phase, 298.15 K, bond dissociation enthalpies in kJ/mol, machine-learned potential, ±1.9 kJ/mol)

CC#CCSCO + F (hydrogen fluoride) → CF (fluoromethane) + C#CCSCO
Broken: C-C in CC#CCSCO 526.5, F-H in F (hydrogen fluoride) 570.3
Formed: C-F in CF (fluoromethane) 461.5, C-H in C#CCSCO 558.1
ΔH = 1096.8 - 1019.6 = 77.2 kJ/mol